# Acidities, computed (isolated molecules, 298.15 K, ±1.7 kJ/mol)

## [N-]=[N+]=CCN

ion formed	atom	deprotonation enthalpy (kJ/mol)
[N-]=[N+]=CC[NH-]	N	1616

## [N-]=[N+]=CCO

ion formed	atom	deprotonation enthalpy (kJ/mol)
[N-]=[N+]=CC[O-]	O	1539